**Enthalpies of homolysis (computed, isolated molecules, 298.15 K, ±0.5 kcal/mol)**

**N#CCCCCCCN**

{"bond": "C-C", "radicals_formed": "[C]#N + [CH2]CCCCCN", "enthalpy_of_homolysis_kcal_per_mol": 121.7}
{"bond": "C-H", "radicals_formed": "N#CC[CH]CCCCN + [H]", "enthalpy_of_homolysis_kcal_per_mol": 99.6}
{"bond": "N-H", "radicals_formed": "N#CCCCCCC[NH] + [H]", "enthalpy_of_homolysis_kcal_per_mol": 99.5}
{"bond": "C-H", "radicals_formed": "N#CCCCC[CH]CN + [H]", "enthalpy_of_homolysis_kcal_per_mol": 99.5}
{"bond": "C-H", "radicals_formed": "N#CCC[CH]CCCN + [H]", "enthalpy_of_homolysis_kcal_per_mol": 99.2}
{"bond": "C-H", "radicals_formed": "N#CCCC[CH]CCN + [H]", "enthalpy_of_homolysis_kcal_per_mol": 96.4}
{"bond": "C-H", "radicals_formed": "N#C[CH]CCCCCN + [H]", "enthalpy_of_homolysis_kcal_per_mol": 92.7}
{"bond": "C-H", "radicals_formed": "N#CCCCCC[CH]N + [H]", "enthalpy_of_homolysis_kcal_per_mol": 91.9}
{"bond": "C-C", "radicals_formed": "[CH2]CC#N + [CH2]CCCN", "enthalpy_of_homolysis_kcal_per_mol": 90.7}
{"bond": "C-C", "radicals_formed": "[CH2]CCC#N + [CH2]CCN", "enthalpy_of_homolysis_kcal_per_mol": 89.1}
{"bond": "C-C", "radicals_formed": "[CH2]CCCC#N + [CH2]CN", "enthalpy_of_homolysis_kcal_per_mol": 88.8}
{"bond": "C-N", "radicals_formed": "[CH2]CCCCCC#N + [NH2]", "enthalpy_of_homolysis_kcal_per_mol": 85.2}
{"bond": "C-C", "radicals_formed": "[CH2]C#N + [CH2]CCCCN", "enthalpy_of_homolysis_kcal_per_mol": 83.5}
{"bond": "C-C", "radicals_formed": "[CH2]CCCCC#N + [CH2]N", "enthalpy_of_homolysis_kcal_per_mol": 81.8}

**NC(=O)CCCCCC(F)(F)F**

{"bond": "C-F", "radicals_formed": "NC(=O)CCCCC[C](F)F + [F]", "enthalpy_of_homolysis_kcal_per_mol": 127.9}
{"bond": "N-H", "radicals_formed": "[NH]C(=O)CCCCCC(F)(F)F + [H]", "enthalpy_of_homolysis_kcal_per_mol": 112.8}
{"bond": "C-H", "radicals_formed": "NC(=O)CCCC[CH]C(F)(F)F + [H]", "enthalpy_of_homolysis_kcal_per_mol": 102.1}
{"bond": "C-C", "radicals_formed": "[CH2]CCCCC(N)=O + F[C](F)F", "enthalpy_of_homolysis_kcal_per_mol": 102.0}
{"bond": "C-H", "radicals_formed": "NC(=O)C[CH]CCCC(F)(F)F + [H]", "enthalpy_of_homolysis_kcal_per_mol": 99.4}
{"bond": "C-H", "radicals_formed": "NC(=O)CC[CH]CCC(F)(F)F + [H]", "enthalpy_of_homolysis_kcal_per_mol": 98.9}
{"bond": "C-H", "radicals_formed": "NC(=O)CCC[CH]CC(F)(F)F + [H]", "enthalpy_of_homolysis_kcal_per_mol": 98.9}
{"bond": "C-N", "radicals_formed": "[NH2] + O=[C]CCCCCC(F)(F)F", "enthalpy_of_homolysis_kcal_per_mol": 98.9}
{"bond": "C-H", "radicals_formed": "NC(=O)[CH]CCCCC(F)(F)F + [H]", "enthalpy_of_homolysis_kcal_per_mol": 93.7}
{"bond": "C-C", "radicals_formed": "[CH2]CCCC(N)=O + [CH2]C(F)(F)F", "enthalpy_of_homolysis_kcal_per_mol": 93.4}
{"bond": "C-C", "radicals_formed": "[CH2]CCC(N)=O + [CH2]CC(F)(F)F", "enthalpy_of_homolysis_kcal_per_mol": 90.6}
{"bond": "C-C", "radicals_formed": "[CH2]CC(N)=O + [CH2]CCC(F)(F)F", "enthalpy_of_homolysis_kcal_per_mol": 89.9}
{"bond": "C-C", "radicals_formed": "N[C]=O + [CH2]CCCCC(F)(F)F", "enthalpy_of_homolysis_kcal_per_mol": 87.7}
{"bond": "C-C", "radicals_formed": "[CH2]C(N)=O + [CH2]CCCC(F)(F)F", "enthalpy_of_homolysis_kcal_per_mol": 86.5}